## Conformers (calculated, isolated molecules, atoms numbered as in the SMILES, hydrogens last, ±0.4 kJ/mol)

### C[C@@](N)(C#N)c1ccccc1

conformer	shape	energy above the lowest (kJ/mol)
1	C1-C2-N3-H15 60°; C1-C2-C6-C7 78°	0.0
2	C1-C2-N3-H15 -52°; C1-C2-C6-C7 91°	11.2

### Fc1ccc(C[SiH2]C2CC2)cc1

conformer	shape	energy above the lowest (kJ/mol)
1	C4-C5-C6-Si7 86°; C5-C6-Si7-C8 58°; C6-Si7-C8-C9 -149°	0.0
2	C4-C5-C6-Si7 91°; C5-C6-Si7-C8 -58°; C6-Si7-C8-C9 -148°	0.3
3	C4-C5-C6-Si7 90°; C5-C6-Si7-C8 -179°; C6-Si7-C8-C9 83°	2.8
4	C4-C5-C6-Si7 115°; C5-C6-Si7-C8 -59°; C6-Si7-C8-C9 -24°	3.4
5	C4-C5-C6-Si7 89°; C5-C6-Si7-C8 180°; C6-Si7-C8-C9 -35°	4.9

### CC(=O)Oc1nc([N+](=O)[O-])co1

conformer	shape	energy above the lowest (kJ/mol)
1	C1-C2-O4-C5 179°; C2-O4-C5-N6 -100°; N6-C7-N8-O9 180°	0.0
2	C1-C2-O4-C5 -20°; C2-O4-C5-N6 -33°; N6-C7-N8-O9 -178°	12.9
3	C1-C2-O4-C5 -1°; C2-O4-C5-N6 0°; N6-C7-N8-O9 0°	14.9